# Deprotonation enthalpies, computed (gas phase, 298.15 K, from a machine-learned potential, ±0.02 eV)

## C=CN1CC(C2CC2)CC1=O

ion formed               atom  deprotonation enthalpy (eV)
C=CN1CC(C2CC2)[CH-]C1=O  C     15.870

## C=CN1CC(CN)CC1=O

ion formed            atom  deprotonation enthalpy (eV)
C=CN1CC(CN)[CH-]C1=O  C     15.722
C=CN1CC(C[NH-])CC1=O  N     16.617

## C=CN1CC(CO)CC1=O

ion formed            atom  deprotonation enthalpy (eV)
C=CN1CC(CO)[CH-]C1=O  C     15.564
C=CN1CC(C[O-])CC1=O   O     15.697

## C=CN1CC(Cc2ccccc2)CC1=O

ion formed                   atom  deprotonation enthalpy (eV)
C=CN1CC(Cc2ccccc2)[CH-]C1=O  C     15.806

## C=CN1CC(F)CC1=O

ion formed           atom  deprotonation enthalpy (eV)
C=CN1CC(F)[CH-]C1=O  C     15.358

## C=CN1CC(O)CC1=O

ion formed           atom  deprotonation enthalpy (eV)
C=CN1CC(O)[CH-]C1=O  C     15.450
C=CN1CC([O-])CC1=O   O     15.581